Computed enthalpies of homolysis (isolated molecules, 298.15 K, from a machine-learned potential, ±2 kJ/mol)

**CC(C)(C)CC=Cc1cccc(Cl)c1**

bond: radicals formed; enthalpy of homolysis (kJ/mol)
C-C: [CH]=CCC(C)(C)C + Clc1c[c]ccc1; 490
C-H: CC(C)(C)CC=Cc1cc[c]c(Cl)c1 + [H]; 480
C-H: CC(C)(C)CC=Cc1[c]c(Cl)ccc1 + [H]; 476
C-H: CC(C)(C)CC=Cc1c[c]cc(Cl)c1 + [H]; 472
C-H: CC(C)(C)CC=Cc1[c]ccc(Cl)c1 + [H]; 472
C-H: CC(C)(C)C[C]=Cc1cccc(Cl)c1 + [H]; 448
C-H: CC(C)(C)CC=[C]c1cccc(Cl)c1 + [H]; 435
C-H: [CH2]C(C)(C)CC=Cc1cccc(Cl)c1 + [H]; 429
C-C: [CH2]C(C)(C)C + [CH]=Cc1cccc(Cl)c1; 426
C-Cl: CC(C)(C)CC=Cc1c[c]ccc1 + [Cl]; 406
C-C: [CH3] + C[C](C)CC=Cc1cccc(Cl)c1; 366
C-H: CC(C)(C)[CH]C=Cc1cccc(Cl)c1 + [H]; 353
C-C: C[C](C)C + [CH2]C=Cc1cccc(Cl)c1; 285

**CC(=O)c1cc([N+](=O)[O-])nc(C=O)n1**

C-H: CC(=O)c1[c]c([N+](=O)[O-])nc(C=O)n1 + [H]; 498
C-H: [CH2]C(=O)c1cc([N+](=O)[O-])nc(C=O)n1 + [H]; 398
C-C: C[C]=O + O=Cc1n[c]cc([N+](=O)[O-])n1; 390
C-H: CC(=O)c1cc([N+](=O)[O-])nc([C]=O)n1 + [H]; 386
C-C: CC(=O)c1cc([N+](=O)[O-])n[c]n1 + [CH]=O; 386
C-C: [CH3] + O=[C]c1cc([N+](=O)[O-])nc(C=O)n1; 380
C-N: CC(=O)c1c[c]nc(C=O)n1 + O=[N+][O-]; 262

**FC(F)(F)c1ccc2ccc(S)cc2n1**

C-F: [F] + F[C](F)c1ccc2ccc(S)cc2n1; 492
C-H: FC(F)(F)c1ccc2ccc(S)[c]c2n1 + [H]; 483
C-H: FC(F)(F)c1[c]cc2ccc(S)cc2n1 + [H]; 480
C-H: FC(F)(F)c1ccc2c[c]c(S)cc2n1 + [H]; 475
C-H: FC(F)(F)c1ccc2[c]cc(S)cc2n1 + [H]; 474
C-H: FC(F)(F)c1c[c]c2ccc(S)cc2n1 + [H]; 473
C-C: F[C](F)F + Sc1ccc2cc[c]nc2c1; 430
C-S: FC(F)(F)c1ccc2cc[c]cc2n1 + [SH]; 369
S-H: FC(F)(F)c1ccc2ccc([S])cc2n1 + [H]; 342

**NCc1ccc2cc(Cl)oc2c1**

C-H: NCc1ccc2[c]c(Cl)oc2c1 + [H]; 507
C-H: NCc1[c]c2oc(Cl)cc2cc1 + [H]; 482
C-H: NCc1c[c]c2cc(Cl)oc2c1 + [H]; 474
C-H: NCc1[c]cc2cc(Cl)oc2c1 + [H]; 472
C-Cl: NCc1ccc2c[c]oc2c1 + [Cl]; 423
N-H: [NH]Cc1ccc2cc(Cl)oc2c1 + [H]; 419
C-C: [CH2]N + Clc1cc2cc[c]cc2o1; 400
C-H: N[CH]c1ccc2cc(Cl)oc2c1 + [H]; 335
C-N: [NH2] + [CH2]c1ccc2cc(Cl)oc2c1; 303